Reaction enthalpies from bond strengths (computed, isolated molecules, 298.15 K, bond dissociation enthalpies in kcal/mol, ±0.5 kcal/mol)

NC(=O)C[N+](=O)[O-] + C (methane) -> CC(C(N)=O)[N+](=O)[O-] + [H][H] (hydrogen): ΔH 9.2 kcal/mol
  broken: C-H in NC(=O)C[N+](=O)[O-] 96.1, C-H in C (methane) 104.7
  formed: C-C in CC(C(N)=O)[N+](=O)[O-] 87.5, H-H in [H][H] (hydrogen) 104.1